Distorted molecules, calculated positions (Å) and forces (eV/Å, ±0.009). Atoms in the order of the SMILES, hydrogens last

## N#CC(=O)C(=O)S

Energy above the relaxed shape: 0.527 eV

N1: at (2.302, 0.593, 1.628); force (8.582, 4.317, 6.228)
C2: at (1.499, 0.179, 1.038); force (-9.342, -4.415, -6.650)
C3: at (0.344, -0.402, 0.259); force (1.057, 2.938, 0.348)
O4: at (0.184, -1.554, 0.189); force (-0.480, -2.858, -0.178)
C5: at (-0.559, 0.680, -0.421); force (-0.168, -2.211, 0.199)
O6: at (-0.301, 1.811, -0.221); force (0.136, 1.910, -0.024)
S7: at (-1.907, 0.011, -1.356); force (0.292, -0.017, 0.154)
H8: at (-1.565, -1.269, -1.079); force (-0.077, 0.338, -0.079)

Bond to hydrogen, length, relaxed length, force on H away from its neighbour:
S7–H8 1.354 1.341 -0.355

## C=C[C@H](N/C=C\C(N)=O)c1ccccc1

Energy above the relaxed shape: 0.150 eV

C1: at (2.818, -0.780, -1.482); force (-0.034, -0.008, 0.012)
C2: at (1.578, -1.235, -1.645); force (0.007, -0.016, -0.023)
C3: at (0.487, -1.198, -0.605); force (-0.008, 0.020, 0.016)
N4: at (-0.660, -0.525, -1.182); force (0.021, 0.128, -0.097)
C5: at (-1.884, -0.646, -0.623); force (0.409, 2.901, -2.120)
C6: at (-2.932, 0.196, -0.811); force (0.041, 0.063, -0.061)
C7: at (-2.796, 1.416, -1.591); force (-0.022, 0.020, -0.005)
N8: at (-3.909, 2.206, -1.671); force (0.012, 0.015, -0.015)
O9: at (-1.744, 1.767, -2.130); force (-0.015, -0.006, 0.009)
C10: at (0.937, -0.599, 0.713); force (-0.024, 0.028, -0.011)
C11: at (1.580, -1.405, 1.650); force (0.011, -0.002, 0.008)
C12: at (2.028, -0.873, 2.853); force (0.005, 0.002, 0.020)
C13: at (1.833, 0.476, 3.133); force (0.001, -0.034, -0.002)
C14: at (1.187, 1.284, 2.203); force (0.001, 0.048, 0.018)
C15: at (0.740, 0.751, 0.999); force (-0.002, -0.048, -0.025)
H16: at (3.143, -0.343, -0.549); force (0.011, 0.013, 0.014)
H17: at (3.536, -0.840, -2.286); force (0.016, -0.001, -0.021)
H18: at (1.276, -1.663, -2.595); force (0.001, 0.007, 0.010)
H19: at (0.181, -2.232, -0.411); force (0.005, -0.020, 0.007)
H20: at (-0.522, 0.339, -1.697); force (0.017, -0.036, 0.016)
H21: at (-2.000, -1.446, -0.036); force (-0.454, -3.042, 2.234)
H22: at (-3.875, -0.039, -0.342); force (-0.007, -0.008, 0.008)
H23: at (-3.874, 2.976, -2.314); force (0.002, -0.018, 0.012)
H24: at (-4.806, 1.844, -1.409); force (-0.001, -0.001, 0.000)
H25: at (1.733, -2.455, 1.433); force (0.000, 0.003, 0.004)
H26: at (2.522, -1.510, 3.574); force (0.000, 0.003, -0.004)
H27: at (2.174, 0.892, 4.070); force (0.003, 0.000, -0.006)
H28: at (1.027, 2.331, 2.417); force (-0.001, -0.008, -0.005)
H29: at (0.226, 1.383, 0.286); force (0.004, 0.001, 0.006)

Bond to hydrogen, length, relaxed length, force on H away from its neighbour:
C1–H16 1.080 1.080 0.021
C1–H17 1.080 1.080 0.026
C2–H18 1.085 1.085 -0.012
C3–H19 1.096 1.096 0.019
N4–H20 1.015 1.015 -0.036
C5–H21 0.999 1.084 3.801
C6–H22 1.079 1.079 0.011
N8–H23 1.004 1.004 -0.021
N8–H24 1.002 1.002 0.001
C11–H25 1.083 1.083 -0.004
C12–H26 1.082 1.082 -0.004
C13–H27 1.080 1.080 -0.004
C14–H28 1.081 1.081 -0.009
C15–H29 1.083 1.083 -0.005

## COc1ccc(-c2cccc(N(C)C)c2)cc1

Energy above the relaxed shape: 0.548 eV

C1: at (2.974, 4.671, 2.498); force (0.468, -1.113, 0.811)
O2: at (1.751, 4.004, 2.764); force (0.031, 0.736, 0.030)
C3: at (1.336, 3.095, 1.852); force (2.555, 0.703, 0.092)
C4: at (0.206, 2.449, 2.124); force (-4.486, -1.710, 0.555)
C5: at (-0.325, 1.493, 1.234); force (0.881, 0.200, -0.507)
C6: at (0.395, 1.135, 0.075); force (0.098, -0.050, 0.394)
C7: at (-0.113, 0.107, -0.860); force (-1.077, -1.275, 2.483)
C8: at (0.034, 0.209, -2.190); force (0.644, 0.999, -2.373)
C9: at (-0.436, -0.771, -3.046); force (-0.110, -0.666, -0.984)
C10: at (-1.071, -1.901, -2.551); force (-0.578, -0.273, -1.402)
C11: at (-1.288, -2.045, -1.189); force (-0.325, -0.457, 0.815)
N12: at (-1.992, -3.137, -0.658); force (0.379, 0.092, 0.697)
C13: at (-2.115, -4.309, -1.478); force (-0.554, 0.349, -1.422)
C14: at (-1.810, -3.432, 0.767); force (-0.458, 1.122, -0.113)
C15: at (-0.800, -1.050, -0.360); force (1.106, 1.086, 1.759)
C16: at (1.644, 1.744, -0.139); force (-1.362, 0.544, 1.736)
C17: at (2.103, 2.710, 0.770); force (0.926, -0.186, -1.796)
H18: at (2.988, 5.204, 1.565); force (-0.166, 0.186, -0.493)
H19: at (3.801, 3.927, 2.527); force (-0.333, 0.537, -0.132)
H20: at (3.099, 5.354, 3.322); force (0.073, 0.235, 0.120)
H21: at (-0.446, 2.719, 2.982); force (0.867, -0.047, -0.528)
H22: at (-1.296, 1.030, 1.375); force (0.113, 0.175, 0.297)
H23: at (0.497, 1.084, -2.638); force (0.021, -0.055, 0.178)
H24: at (-0.292, -0.670, -4.140); force (-0.153, -0.038, 0.877)
H25: at (-1.505, -2.635, -3.245); force (0.505, 0.429, 0.311)
H26: at (-2.709, -4.030, -2.396); force (0.535, -0.624, 0.907)
H27: at (-1.167, -4.748, -1.802); force (0.189, 0.167, -0.059)
H28: at (-2.632, -5.076, -0.926); force (-0.388, -0.125, 0.075)
H29: at (-2.416, -4.294, 1.030); force (0.247, -0.123, -0.051)
H30: at (-0.766, -3.532, 1.054); force (0.259, -0.469, -0.053)
H31: at (-2.179, -2.596, 1.378); force (-0.085, -0.205, -0.256)
H32: at (-0.814, -1.185, 0.755); force (-0.146, 0.252, -1.339)
H33: at (2.216, 1.449, -0.965); force (0.832, -0.232, -0.961)
H34: at (3.069, 3.173, 0.536); force (-0.506, -0.163, 0.332)

Bond to hydrogen, length, relaxed length, force on H away from its neighbour:
C1–H18 1.075 1.092 0.518
C1–H19 1.113 1.091 -0.610
C1–H20 1.078 1.084 0.249
C4–H21 1.111 1.081 -0.928
C5–H22 1.085 1.082 -0.137
C8–H23 1.087 1.081 -0.109
C9–H24 1.108 1.082 -0.889
C10–H25 1.099 1.078 -0.682
C13–H26 1.128 1.089 -1.174
C13–H27 1.094 1.097 0.114
C13–H28 1.077 1.086 0.314
C14–H29 1.086 1.087 -0.053
C14–H30 1.087 1.097 0.278
C14–H31 1.099 1.089 -0.270
C15–H32 1.123 1.080 -1.358
C16–H33 1.047 1.082 1.278
C17–H34 1.096 1.079 -0.585

## CC(=O)N[C@H](O)/C=C/C(F)(F)F

Energy above the relaxed shape: 1.004 eV

C1: at (0.539, 2.762, -2.203); force (1.769, 1.480, 2.964)
C2: at (1.115, 1.816, -1.130); force (-2.106, -0.719, -2.875)
O3: at (2.283, 1.579, -1.056); force (2.281, 0.268, 0.774)
N4: at (0.203, 1.014, -0.540); force (5.503, -1.414, 3.529)
C5: at (0.777, -0.084, 0.360); force (0.563, 1.702, 0.970)
O6: at (1.467, -1.062, -0.364); force (-0.281, 0.109, -0.147)
C7: at (-0.369, -0.648, 1.190); force (0.410, -1.302, -1.295)
C8: at (-0.647, -1.981, 1.104); force (0.719, 2.307, -0.643)
C9: at (-1.808, -2.494, 1.814); force (-1.925, -0.981, 0.467)
F10: at (-2.710, -3.094, 0.972); force (0.578, 0.746, 0.360)
F11: at (-1.421, -3.458, 2.636); force (0.053, -0.408, 0.719)
F12: at (-2.524, -1.593, 2.558); force (0.904, -0.637, -0.910)
H13: at (-0.512, 2.760, -2.117); force (-1.199, 0.380, -0.105)
H14: at (0.852, 2.455, -3.167); force (0.477, -0.146, -0.735)
H15: at (0.996, 3.764, -1.871); force (-0.929, -1.194, -1.103)
H16: at (-0.692, 0.979, -0.767); force (-4.652, 0.016, -1.207)
H17: at (1.540, 0.385, 1.112); force (-1.455, -0.274, -1.488)
H18: at (2.228, -0.627, -0.789); force (-0.511, -0.012, 0.374)
H19: at (-0.964, 0.092, 1.761); force (0.431, -0.819, -0.370)
H20: at (-0.058, -2.703, 0.485); force (-0.629, 0.896, 0.721)

Bond to hydrogen, length, relaxed length, force on H away from its neighbour:
C1–H13 1.055 1.087 1.186
C1–H14 1.059 1.088 0.852
C1–H15 1.150 1.087 -1.728
N4–H16 0.924 1.006 4.802
C5–H17 1.169 1.092 -2.016
O6–H18 0.974 0.965 -0.568
C7–H19 1.108 1.083 -0.969
C8–H20 1.119 1.081 -1.308

## CC(=O)Nc1cccc(COC(C)=O)c1

Energy above the relaxed shape: 0.476 eV

C1: at (-0.453, -4.620, 0.566); force (0.035, -0.022, 0.053)
C2: at (-0.888, -3.303, 1.165); force (0.114, 0.019, -0.302)
O3: at (-1.360, -3.223, 2.281); force (-0.038, 0.009, 0.089)
N4: at (-0.674, -2.226, 0.345); force (-0.689, 0.889, 1.406)
C5: at (-0.961, -0.827, 0.693); force (3.549, -3.023, -7.708)
C6: at (-1.467, -0.390, 1.789); force (-2.012, 1.198, 4.510)
C7: at (-1.668, 0.979, 1.938); force (-0.074, 1.000, -0.076)
C8: at (-1.333, 1.871, 0.930); force (-0.258, -0.169, 0.692)
C9: at (-0.782, 1.395, -0.259); force (0.306, -0.545, -0.574)
C10: at (-0.391, 2.352, -1.347); force (0.014, 0.024, -0.001)
O11: at (0.943, 2.865, -1.141); force (-0.008, 0.001, 0.005)
C12: at (1.943, 2.101, -1.617); force (0.010, -0.014, 0.012)
C13: at (3.276, 2.702, -1.284); force (-0.028, 0.016, -0.006)
O14: at (1.774, 1.071, -2.219); force (-0.011, 0.012, 0.001)
C15: at (-0.579, 0.030, -0.419); force (-0.753, 0.394, 1.679)
H16: at (-1.009, -5.417, 1.047); force (-0.006, -0.025, -0.001)
H17: at (0.609, -4.769, 0.766); force (-0.018, -0.003, 0.001)
H18: at (-0.609, -4.659, -0.510); force (-0.003, -0.001, -0.029)
H19: at (-0.272, -2.428, -0.553); force (-0.036, 0.335, 0.012)
H20: at (-1.727, -1.081, 2.572); force (-0.042, 0.058, 0.079)
H21: at (-2.098, 1.345, 2.860); force (0.004, 0.027, -0.017)
H22: at (-1.496, 2.932, 1.060); force (-0.010, 0.010, 0.018)
H23: at (-0.440, 1.882, -2.326); force (-0.003, -0.005, -0.006)
H24: at (-1.023, 3.234, -1.327); force (-0.013, 0.029, -0.017)
H25: at (4.058, 2.140, -1.780); force (0.014, -0.006, -0.009)
H26: at (3.421, 2.668, -0.206); force (0.000, -0.004, 0.010)
H27: at (3.302, 3.746, -1.588); force (0.001, -0.010, -0.003)
H28: at (-0.137, -0.333, -1.338); force (-0.048, -0.198, 0.181)

Bond to hydrogen, length, relaxed length, force on H away from its neighbour:
C1–H16 1.084 1.084 0.021
C1–H17 1.091 1.091 -0.017
C1–H18 1.088 1.088 0.029
N4–H19 1.004 1.004 -0.093
C6–H20 1.076 1.076 0.030
C7–H21 1.081 1.081 -0.007
C8–H22 1.081 1.081 0.013
C10–H23 1.087 1.087 0.008
C10–H24 1.085 1.085 0.031
C13–H25 1.083 1.083 0.017
C13–H26 1.088 1.088 0.010
C13–H27 1.088 1.088 -0.009
C15–H28 1.082 1.082 -0.107

## CS/C(CCl)=N\O

Energy above the relaxed shape: 0.150 eV

C1: at (-1.150, 0.247, -1.747); force (2.241, 2.115, 0.405)
S2: at (0.428, -0.536, -1.237); force (-0.355, 0.014, -0.535)
C3: at (0.508, -0.294, 0.481); force (0.454, 0.178, -0.465)
C4: at (1.855, 0.086, 1.020); force (-0.382, -0.169, 0.665)
Cl5: at (2.219, 1.790, 0.661); force (0.037, 0.005, 0.082)
N6: at (-0.395, -0.399, 1.362); force (-1.635, -0.372, 0.714)
O7: at (-1.654, -0.820, 0.836); force (1.173, 0.244, -0.758)
H8: at (-1.196, 1.259, -1.267); force (-0.165, -1.049, -0.313)
H9: at (-1.016, 0.411, -2.802); force (-0.038, -0.080, -0.405)
H10: at (-1.962, -0.350, -1.536); force (-1.665, -1.118, 0.496)
H11: at (2.638, -0.510, 0.583); force (0.219, -0.143, -0.199)
H12: at (1.829, -0.076, 2.107); force (0.149, 0.291, -0.406)
H13: at (-2.231, -0.866, 1.587); force (-0.036, 0.084, 0.721)

Bond to hydrogen, length, relaxed length, force on H away from its neighbour:
C1–H8 1.121 1.085 -1.074
C1–H9 1.076 1.086 0.380
C1–H10 1.030 1.083 2.063
C4–H11 1.077 1.087 0.319
C4–H12 1.099 1.085 -0.448
O7–H13 0.948 0.961 0.589